Isomers, calculated (gas phase, 298.15 K, from a machine-learned potential, ±2 kJ/mol)

C8H18N4S

isomer	ΔH relative to the lowest isomer listed (kJ/mol)
CN[C@H]1CN(C)[C@H]2SC[C@@]2(NN)C1	120.5
C=C[C@]1(N(C)CNN)CN[C@H](S)C1	169.4
C1C[C@H](N[C@@H]2CNCSC2)NCN1	0.0
NN[C@H]1CC[C@@H]2NCNC[C@H]2SC1	60.3

C9H9BrN2

isomer	ΔH relative to the lowest isomer listed (kJ/mol)
N#CC[C@H](Br)c1ccc(N)cc1	32.1
CCc1ccc2nc(Br)[nH]c2c1	0.0

C5H11N3O2

isomer	ΔH relative to the lowest isomer listed (kJ/mol)
CC(=O)CNC(=O)C(N)N	65.1
C[C@H](N)C(=O)NCC(N)=O	0.0
CN(C)NC(=O)N[C@H]1CO1	278.9